Molecules relaxed and distorted: calculated positions (bohr); atoms in the order of the SMILES, hydrogens last

CO[C@H]1CC[C@H](C)CC1:

Relaxed:
25
positions
C -1.699 0.833 -6.379
O -1.378 2.241 -4.142
C -1.114 0.724 -1.950
C 1.467 -0.544 -1.795
C 1.760 -1.983 0.686
C 1.353 -0.278 2.975
C 1.623 -1.743 5.434
C -1.228 0.994 2.785
C -1.537 2.433 0.309
H -3.344 -0.414 -6.240
H -2.003 2.178 -7.899
H -0.040 -0.312 -6.828
H -2.587 -0.748 -1.972
H 2.904 0.933 -1.930
H 1.745 -1.821 -3.389
H 3.625 -2.861 0.779
H 0.378 -3.524 0.759
H 2.797 1.206 2.925
H 3.483 -2.614 5.582
H 1.359 -0.514 7.067
H 0.210 -3.241 5.537
H -1.509 2.269 4.385
H -2.692 -0.464 2.926
H -0.160 3.971 0.208
H -3.408 3.282 0.171

0.1865 hartree higher:
25
positions
C -1.500 0.912 -6.452
O -1.424 2.083 -4.207
C -1.085 0.622 -2.151
C 1.569 -0.806 -1.782
C 1.896 -2.089 0.807
C 1.279 -0.412 3.025
C 1.741 -1.708 5.610
C -1.227 1.100 2.831
C -1.571 2.621 0.483
H -3.352 -0.522 -6.211
H -1.884 1.915 -7.753
H 0.004 -0.435 -6.831
H -2.306 -0.685 -2.026
H 2.967 0.995 -1.767
H 1.642 -1.978 -3.177
H 3.935 -3.077 0.789
H 0.592 -3.542 0.790
H 2.705 1.007 3.021
H 3.454 -2.682 5.660
H 1.207 -0.434 7.200
H 0.211 -3.181 5.774
H -1.549 2.276 4.095
H -2.589 -0.267 2.856
H -0.163 4.036 0.382
H -3.734 3.039 0.357

C[S@@](=O)[C@H]1C(=O)OC[C@@H]1CCO:

Relaxed:
24
positions
C 1.178 -3.521 4.425
S 1.859 -3.093 1.146
O -0.130 -4.493 -0.277
C 1.035 0.268 1.000
C 3.321 1.729 1.946
O 4.380 1.462 3.929
O 4.096 3.378 0.178
C 2.340 3.489 -1.886
C 0.629 1.149 -1.722
C -2.085 1.818 -2.419
C -3.909 -0.397 -2.568
O -4.332 -1.532 -0.187
H 1.622 -5.475 4.875
H 2.355 -2.228 5.506
H -0.826 -3.154 4.713
H -0.600 0.586 2.208
H 3.434 3.571 -3.620
H 1.246 5.223 -1.687
H 1.326 -0.303 -3.017
H -2.065 2.764 -4.258
H -2.809 3.182 -1.046
H -5.724 0.287 -3.260
H -3.208 -1.797 -3.917
H -3.138 -2.917 -0.055

0.2714 hartree higher:
24
positions
C 0.999 -3.319 4.378
S 1.822 -3.081 1.153
O -0.124 -4.573 -0.154
C 0.981 0.080 0.782
C 3.213 1.703 2.183
O 4.432 1.419 3.574
O 4.029 3.691 0.327
C 2.303 3.197 -1.964
C 0.582 1.133 -1.863
C -2.048 1.837 -2.209
C -3.882 -0.165 -2.702
O -4.228 -1.390 -0.112
H 1.585 -5.496 5.012
H 2.272 -2.176 5.443
H -0.570 -3.082 4.795
H -0.598 0.703 2.211
H 3.498 3.518 -3.548
H 1.440 5.256 -1.729
H 1.301 -0.397 -3.020
H -2.182 2.826 -4.104
H -2.783 3.337 -0.881
H -5.693 0.183 -3.117
H -3.145 -1.680 -4.036
H -3.044 -3.002 -0.049

CS(=O)(=O)/C=N/C(=O)CC(F)(F)F:

Relaxed:
19
positions
C -2.751 -3.752 2.619
S -2.794 -0.651 3.808
O -0.930 -0.408 5.749
O -5.348 0.112 4.256
C -1.698 1.215 1.231
N -1.114 0.197 -0.846
C -0.328 1.796 -2.845
O -1.704 3.339 -3.784
C 2.294 1.244 -3.845
C 4.300 1.154 -1.818
F 4.170 -0.937 -0.415
F 4.094 3.130 -0.247
F 6.599 1.235 -2.845
H -0.830 -4.249 2.100
H -3.411 -4.914 4.181
H -4.029 -3.885 1.019
H -1.586 3.227 1.667
H 2.783 2.724 -5.179
H 2.287 -0.573 -4.812

0.0594 hartree higher:
19
positions
C -2.808 -3.684 2.626
S -2.716 -0.574 3.976
O -0.898 -0.247 5.714
O -5.244 0.069 4.219
C -1.753 1.323 1.045
N -1.122 0.386 -0.850
C -0.358 1.775 -2.921
O -1.682 3.513 -3.689
C 2.316 1.218 -3.881
C 4.248 1.250 -1.781
F 4.165 -0.875 -0.311
F 4.201 3.086 -0.160
F 6.650 1.246 -2.808
H -0.831 -4.164 2.097
H -3.293 -4.850 4.227
H -3.994 -3.880 0.983
H -1.685 3.222 1.674
H 2.782 2.568 -5.133
H 2.199 -0.652 -4.893